# Conformers, calculated (gas phase, atoms numbered as in the SMILES, hydrogens last, machine-learned potential, ±0.004 eV)

## CC[C@H]1CCC[C@@H](C(=O)Oc2[nH]cnc2C(C)(C)C)C1

conformer: shape, energy above the lowest (eV)
- 1: C1-C2-C3-C4 174°; C6-C7-C8-O9 21°; C7-C8-O10-C11 -176°; C8-O10-C11-N12 0°; N14-C15-C16-C17 60°; C2 on C3 equatorial; C8 on C7 equatorial; hydrogen bond N12-H···O9 2.03 Å, 0.000
- 2: C1-C2-C3-C4 63°; C6-C7-C8-O9 9°; C7-C8-O10-C11 -176°; C8-O10-C11-N12 -26°; N14-C15-C16-C17 -64°; C2 on C3 equatorial; C8 on C7 equatorial; hydrogen bond N12-H···O9 2.09 Å, 0.004
- 3: C1-C2-C3-C4 63°; C6-C7-C8-O9 -115°; C7-C8-O10-C11 179°; C8-O10-C11-N12 7°; N14-C15-C16-C17 180°; C2 on C3 equatorial; C8 on C7 equatorial; hydrogen bond N12-H···O9 2.04 Å, 0.010
- 4: C1-C2-C3-C4 173°; C6-C7-C8-O9 -124°; C7-C8-O10-C11 179°; C8-O10-C11-N12 -1°; N14-C15-C16-C17 -121°; C2 on C3 equatorial; C8 on C7 equatorial; hydrogen bond N12-H···O9 2.05 Å, 0.019
- 5: C1-C2-C3-C4 173°; C6-C7-C8-O9 64°; C7-C8-O10-C11 180°; C8-O10-C11-N12 5°; N14-C15-C16-C17 -177°; C2 on C3 equatorial; C8 on C7 equatorial; hydrogen bond N12-H···O9 2.02 Å, 0.021

## CC[C@H]1CCC[C@@H](C(F)(F)C(=O)O)[C@H]1C#N

- 1: C1-C2-C3-C4 178°; C6-C7-C8-F9 -59°; C7-C8-C11-O12 -73°; C8-C11-O13-H30 -173°; C2 on C3 equatorial; C8 on C7 equatorial; C15 on C14 axial, 0.000
- 2: C1-C2-C3-C4 179°; C6-C7-C8-F9 57°; C7-C8-C11-O12 -29°; C8-C11-O13-H30 177°; C2 on C3 equatorial; C8 on C7 equatorial; C15 on C14 axial, 0.021
- 3: C1-C2-C3-C4 65°; C6-C7-C8-F9 -52°; C7-C8-C11-O12 109°; C8-C11-O13-H30 175°; C2 on C3 equatorial; C8 on C7 equatorial; C15 on C14 axial, 0.035
- 4: C1-C2-C3-C4 65°; C6-C7-C8-F9 56°; C7-C8-C11-O12 -30°; C8-C11-O13-H30 177°; C2 on C3 equatorial; C8 on C7 equatorial; C15 on C14 axial, 0.040
- 5: C1-C2-C3-C4 66°; C6-C7-C8-F9 -66°; C7-C8-C11-O12 58°; C8-C11-O13-H30 -1°; C2 on C3 equatorial; C8 on C7 equatorial; C15 on C14 axial, 0.043

## CC[C@H]1CCC[C@H](CO[C@@H]2CCCN2)C1

- 1: C1-C2-C3-C4 65°; C6-C7-C8-O9 62°; C7-C8-O9-C10 -166°; C8-O9-C10-C11 180°; C2 on C3 equatorial; C8 on C7 axial, 0.000
- 2: C1-C2-C3-C4 173°; C6-C7-C8-O9 -61°; C7-C8-O9-C10 -175°; C8-O9-C10-C11 -179°; C2 on C3 axial; C8 on C7 equatorial, 0.059
- 3: C1-C2-C3-C4 63°; C6-C7-C8-O9 57°; C7-C8-O9-C10 78°; C8-O9-C10-C11 177°; C2 on C3 equatorial; C8 on C7 axial, 0.065
- 4: C1-C2-C3-C4 175°; C6-C7-C8-O9 61°; C7-C8-O9-C10 -177°; C8-O9-C10-C11 60°; C2 on C3 equatorial; C8 on C7 axial, 0.078
- 5: C1-C2-C3-C4 61°; C6-C7-C8-O9 59°; C7-C8-O9-C10 81°; C8-O9-C10-C11 -179°; C2 on C3 axial; C8 on C7 equatorial, 0.096

## CC[C@H]1CCC[C@](F)(C(C)(C)[Si](C)(C)[C@H](NO)OC)N1

- 1: C1-C2-C3-C4 -177°; C6-C7-C9-C10 45°; C7-C9-Si12-C13 -81°; C9-Si12-C15-N16 -81°; Si12-C15-N16-O17 170°; C2 on C3 axial; F8 on C7 axial; C9 on C7 equatorial, 0.000
- 2: C1-C2-C3-C4 175°; C6-C7-C9-C10 -63°; C7-C9-Si12-C13 -168°; C9-Si12-C15-N16 -90°; Si12-C15-N16-O17 178°; C2 on C3 axial; F8 on C7 axial; C9 on C7 equatorial, 0.085
- 3: C1-C2-C3-C4 173°; C6-C7-C9-C10 41°; C7-C9-Si12-C13 164°; C9-Si12-C15-N16 -81°; Si12-C15-N16-O17 150°; hydrogen bond N16-H···N20 2.21 Å, 0.143
- 4: C1-C2-C3-C4 175°; C6-C7-C9-C10 66°; C7-C9-Si12-C13 86°; C9-Si12-C15-N16 -64°; Si12-C15-N16-O17 -177°; hydrogen bond O17-H···O18 2.20 Å, 0.181
- 5: C1-C2-C3-C4 64°; C6-C7-C9-C10 -63°; C7-C9-Si12-C13 74°; C9-Si12-C15-N16 -143°; Si12-C15-N16-O17 -59°, 0.185

## CC[C@H]1CCC[C@](F)(C(C)(C)[Si](C)(C)[C@@H](NO)OC)N1

- 1: C1-C2-C3-C4 176°; C6-C7-C9-C10 49°; C7-C9-Si12-C13 69°; C9-Si12-C15-N16 -40°; Si12-C15-N16-O17 -176°; C2 on C3 axial; F8 on C7 axial; C9 on C7 equatorial; hydrogen bond O17-H···O18 2.26 Å, 0.000
- 2: C1-C2-C3-C4 66°; C6-C7-C9-C10 66°; C7-C9-Si12-C13 -161°; C9-Si12-C15-N16 83°; Si12-C15-N16-O17 -165°, 0.009
- 3: C1-C2-C3-C4 -51°; C6-C7-C9-C10 49°; C7-C9-Si12-C13 -156°; C9-Si12-C15-N16 175°; Si12-C15-N16-O17 -171°; C2 on C3 axial; F8 on C7 axial; C9 on C7 equatorial; hydrogen bond N20-H···O18 1.92 Å, 0.056
- 4: C1-C2-C3-C4 66°; C6-C7-C9-C10 45°; C7-C9-Si12-C13 -86°; C9-Si12-C15-N16 59°; Si12-C15-N16-O17 -175°, 0.076
- 5: C1-C2-C3-C4 -56°; C6-C7-C9-C10 -176°; C7-C9-Si12-C13 86°; C9-Si12-C15-N16 -176°; Si12-C15-N16-O17 -169°, 0.110

## CC[C@H]1CCC[C@@](F)(C(C)(C)[Si](C)(C)[C@@H](NO)OC)N1

- 1: C1-C2-C3-C4 65°; C6-C7-C9-C10 -159°; C7-C9-Si12-C13 -178°; C9-Si12-C15-N16 39°; Si12-C15-N16-O17 -177°; C2 on C3 equatorial; F8 on C7 axial; C9 on C7 equatorial, 0.000
- 2: C1-C2-C3-C4 178°; C6-C7-C9-C10 -32°; C7-C9-Si12-C13 78°; C9-Si12-C15-N16 -175°; Si12-C15-N16-O17 -165°; C2 on C3 equatorial; F8 on C7 axial; C9 on C7 equatorial; hydrogen bond N20-H···O18 2.26 Å, 0.035
- 3: C1-C2-C3-C4 66°; C6-C7-C9-C10 -46°; C7-C9-Si12-C13 76°; C9-Si12-C15-N16 -79°; Si12-C15-N16-O17 45°; C2 on C3 equatorial; F8 on C7 axial; C9 on C7 equatorial; hydrogen bond N20-H···O18 2.06 Å, 0.086
- 4: C1-C2-C3-C4 177°; C6-C7-C9-C10 -177°; C7-C9-Si12-C13 51°; C9-Si12-C15-N16 101°; Si12-C15-N16-O17 -173°; C2 on C3 equatorial; F8 on C7 axial; C9 on C7 equatorial, 0.107
- 5: C1-C2-C3-C4 172°; C6-C7-C9-C10 50°; C7-C9-Si12-C13 40°; C9-Si12-C15-N16 65°; Si12-C15-N16-O17 177°; hydrogen bond O17-H···O18 2.19 Å, 0.275